# Proton affinities (computed, isolated molecules, 298.15 K, ±0.5 kcal/mol)

## CC(C)(C)N1CCN(S(C)(=O)=O)CC1

ion formed	atom	proton affinity (kcal/mol)
CC(C)(C)[NH+]1CCN(S(C)(=O)=O)CC1	N	231.3
CC(C)(C)N1CCN(S(C)(=O)=[OH+])CC1	O	199.8

## CC(C)(C)N1CCN([N+](=O)[O-])CC1

ion formed	atom	proton affinity (kcal/mol)
CC(C)(C)[NH+]1CCN([N+](=O)[O-])CC1	N	225.0
CC(C)(C)N1CC[NH+]([N+](=O)[O-])CC1	N	201.3

## CC(C)N1CCN(Br)CC1

ion formed	atom	proton affinity (kcal/mol)
CC(C)[NH+]1CCN(Br)CC1	N	228.7
CC(C)N1CC[NH+](Br)CC1	N	218.2

## CC(C)N1CCN(C#N)CC1

ion formed	atom	proton affinity (kcal/mol)
CC(C)[NH+]1CCN(C#N)CC1	N	222.9
CC(C)N1CCN(C#[NH+])CC1	N	210.0
CC(C)N1CC[NH+](C#N)CC1	N	196.5

## CC(C)N1CCN(C(=O)O)CC1

ion formed	atom	proton affinity (kcal/mol)
CC(C)[NH+]1CCN(C(=O)O)CC1	N	228.6
CC(C)N1CCN(C(O)=[OH+])CC1	O	209.6

## CC(C)N1CCN(C(C)C)CC1

ion formed	atom	proton affinity (kcal/mol)
CC(C)N1CC[NH+](C(C)C)CC1	N	236.9

## CC(C)N1CCN(C(F)(F)F)CC1

ion formed	atom	proton affinity (kcal/mol)
CC(C)[NH+]1CCN(C(F)(F)F)CC1	N	226.9
CC(C)N1CC[NH+](C(F)(F)F)CC1	N	208.7

## CC(C)N1CCN(C(N)=O)CC1

ion formed	atom	proton affinity (kcal/mol)
CC(C)[NH+]1CCN(C(N)=O)CC1	N	231.9
CC(C)N1CCN(C(N)=[OH+])CC1	O	220.8